Distorted molecules: calculated positions (Å) and forces (eV/Å, ±0.009); atoms in the order of the SMILES, hydrogens last

CO[C@@H]1C(=O)NC(=O)[C@H]1S:

Energy above the relaxed shape: 6.773 eV

C1: at (0.098, -2.204, -1.408); force (-6.363, 6.962, -13.417)
O2: at (0.223, -0.867, -1.405); force (2.819, 5.682, 6.526)
C3: at (0.189, -0.486, 0.138); force (-0.912, 4.514, -3.052)
C4: at (-1.252, 0.056, 0.341); force (-2.991, -12.301, 2.205)
O5: at (-2.244, -0.970, 0.603); force (4.721, 6.382, -1.903)
N6: at (-1.317, 1.318, 0.488); force (-8.245, 2.552, 1.147)
C7: at (-0.221, 1.977, 0.767); force (4.764, -0.652, -3.957)
O8: at (-0.070, 3.146, 0.607); force (0.222, 1.457, 1.568)
C9: at (1.011, 0.834, 0.472); force (-4.930, -0.636, 2.748)
S10: at (1.788, 0.756, 2.046); force (1.231, 0.297, 0.578)
H11: at (-0.927, -2.188, -1.611); force (-2.232, -2.322, 1.051)
H12: at (0.305, -2.092, -2.579); force (0.644, -2.702, 1.592)
H13: at (0.477, -2.830, -0.898); force (5.513, -7.557, 6.906)
H14: at (0.547, -1.296, 0.685); force (-0.114, -1.492, 0.955)
H15: at (-2.380, 1.713, 0.631); force (3.570, -0.894, -0.466)
H16: at (1.481, 1.183, -0.339); force (2.312, 1.263, -2.698)
H17: at (2.009, 2.099, 2.067); force (-0.010, -0.553, 0.218)

O=C(OC(F)(F)F)C(=O)c1ccccc1:

Energy above the relaxed shape: 3.793 eV

O1: at (1.932, -0.810, 0.987); force (2.494, -4.787, -0.354)
C2: at (1.583, 0.268, 0.827); force (-3.382, 3.788, 2.132)
O3: at (2.362, 1.397, 0.884); force (-1.882, -1.124, -1.145)
C4: at (3.662, 1.157, 0.762); force (-0.622, 2.709, 10.217)
F5: at (4.186, 2.298, 0.778); force (1.945, 3.987, -0.161)
F6: at (4.110, 0.507, -0.096); force (2.511, -6.038, -7.692)
F7: at (4.169, 0.555, 2.025); force (-1.278, 0.618, -1.890)
C8: at (0.093, 0.569, 1.095); force (-0.513, 4.472, 0.626)
O9: at (-0.166, 1.456, 1.979); force (0.667, -3.405, -2.589)
C10: at (-0.885, 0.025, 0.128); force (1.401, -1.881, -1.840)
C11: at (-0.462, -0.824, -0.959); force (-0.621, -0.792, 1.623)
C12: at (-1.451, -1.552, -1.795); force (2.562, 3.225, 2.450)
C13: at (-2.716, -1.207, -1.586); force (-3.917, 3.459, 2.604)
C14: at (-3.277, -0.088, -0.452); force (5.893, -5.122, -4.528)
C15: at (-2.229, 0.356, 0.268); force (-2.306, 1.077, 1.490)
H16: at (0.604, -1.151, -0.977); force (-1.033, 0.480, -0.274)
H17: at (-1.043, -2.088, -2.590); force (0.069, -1.201, -1.078)
H18: at (-3.558, -1.494, -2.160); force (-0.335, -0.852, -0.752)
H19: at (-4.294, -0.013, -0.448); force (-2.248, 0.732, 0.501)
H20: at (-2.552, 0.976, 1.077); force (0.594, 0.654, 0.661)

COP(=O)(CCCN)OC:

Energy above the relaxed shape: 11.336 eV

C1: at (-3.132, -0.123, 0.298); force (11.996, 18.748, 25.090)
O2: at (-1.859, 0.719, -0.025); force (2.703, -4.412, -0.520)
P3: at (-0.402, -0.317, -0.306); force (-4.503, -2.106, -1.077)
O4: at (-0.083, -1.502, 0.581); force (-0.551, 2.418, -0.830)
C5: at (0.749, 0.926, -0.578); force (2.126, -1.402, -7.602)
C6: at (1.135, 1.680, 0.530); force (-0.431, 8.962, 0.740)
C7: at (1.339, 0.914, 1.781); force (2.074, 8.031, 3.927)
N8: at (2.274, -0.008, 1.694); force (5.007, -4.361, -0.388)
O9: at (-0.749, -0.848, -1.800); force (-0.247, -0.064, -0.554)
C10: at (-0.339, -2.189, -2.465); force (10.114, 6.599, 9.839)
H11: at (-2.862, -0.795, 1.224); force (-0.650, 1.401, -1.658)
H12: at (-3.553, 0.879, 0.637); force (-1.232, -2.340, -0.484)
H13: at (-3.373, -0.569, -0.283); force (-9.511, -16.025, -22.581)
H14: at (0.424, 1.503, -1.664); force (0.549, -1.281, 3.397)
H15: at (1.679, 0.317, -1.047); force (-1.749, 0.868, 1.182)
H16: at (0.120, 2.609, 0.572); force (2.875, -2.763, 0.667)
H17: at (2.105, 2.592, 0.190); force (-2.612, -3.213, 1.267)
H18: at (1.926, 1.871, 2.716); force (-2.014, -2.313, -2.538)
H19: at (0.542, 0.573, 2.306); force (-3.320, -0.340, 1.094)
H20: at (1.783, -0.804, 1.335); force (0.620, -1.274, 0.104)
H21: at (2.885, -0.229, 2.516); force (-1.403, 0.344, -1.293)
H22: at (-0.343, -2.730, -1.611); force (-0.564, -2.985, 1.734)
H23: at (0.835, -1.981, -2.641); force (-2.710, -0.791, -0.319)
H24: at (-0.831, -2.304, -3.202); force (-6.565, -1.697, -9.195)

N#Cc1ccc([C@@H]2CC[C@@H](C(=O)O)C2)cc1:

Energy above the relaxed shape: 0.380 eV

N1: at (2.282, -5.399, -2.820); force (0.012, -0.005, 0.005)
C2: at (1.843, -4.427, -2.368); force (-0.043, -0.029, -0.048)
C3: at (1.302, -3.222, -1.809); force (0.085, -0.380, -0.245)
C4: at (2.004, -2.538, -0.814); force (0.174, -1.986, -1.388)
C5: at (1.423, -1.425, -0.356); force (3.328, 3.317, 4.778)
C6: at (0.253, -0.865, -0.720); force (-1.973, 0.105, -1.254)
C7: at (-0.312, 0.402, -0.144); force (0.151, -0.020, 0.105)
C8: at (0.572, 1.642, -0.311); force (0.036, -0.004, -0.008)
C9: at (-0.102, 2.674, 0.591); force (-0.035, -0.019, -0.004)
C10: at (-0.655, 1.846, 1.792); force (0.029, 0.018, -0.004)
C11: at (-2.073, 2.261, 2.063); force (0.007, 0.014, 0.019)
O12: at (-3.064, 1.669, 1.721); force (-0.014, -0.004, -0.011)
O13: at (-2.125, 3.443, 2.714); force (0.020, -0.017, -0.011)
C14: at (-0.540, 0.372, 1.373); force (-0.029, -0.035, 0.013)
C15: at (-0.435, -1.561, -1.714); force (-0.394, 0.074, -0.206)
C16: at (0.078, -2.730, -2.259); force (-0.016, -0.006, -0.004)
H17: at (2.952, -2.926, -0.467); force (-0.074, 0.194, 0.092)
H18: at (2.032, -0.854, 0.493); force (-1.279, -1.171, -1.764)
H19: at (-1.273, 0.602, -0.627); force (0.038, -0.042, -0.010)
H20: at (0.653, 1.970, -1.346); force (-0.009, 0.003, -0.005)
H21: at (1.579, 1.420, 0.049); force (-0.007, -0.007, 0.001)
H22: at (0.565, 3.467, 0.916); force (0.011, 0.009, 0.005)
H23: at (-0.928, 3.141, 0.053); force (0.011, -0.001, 0.007)
H24: at (-0.073, 2.056, 2.688); force (-0.008, 0.000, -0.004)
H25: at (-3.060, 3.662, 2.806); force (-0.022, 0.004, 0.002)
H26: at (0.324, -0.079, 1.861); force (0.012, -0.003, -0.008)
H27: at (-1.424, -0.200, 1.648); force (0.017, 0.015, -0.011)
H28: at (-1.387, -1.183, -2.063); force (-0.035, -0.033, -0.047)
H29: at (-0.464, -3.264, -3.027); force (0.009, 0.008, 0.004)

CC#CC[C@@H](F)C1CC1:

Energy above the relaxed shape: 1.700 eV

C1: at (-0.298, -3.346, -0.941); force (0.029, 2.713, -0.474)
C2: at (-0.285, -1.766, -1.225); force (-0.078, -25.567, 4.490)
C3: at (-0.284, -0.721, -1.409); force (0.070, 22.136, -3.857)
C4: at (-0.256, 0.722, -1.638); force (-0.029, 0.016, -0.003)
C5: at (0.444, 1.467, -0.510); force (-0.043, -0.023, -0.093)
F6: at (0.553, 2.799, -0.921); force (0.012, 0.008, 0.023)
C7: at (-0.277, 1.414, 0.793); force (-0.009, 0.018, 0.030)
C8: at (0.480, 1.746, 2.047); force (0.013, -0.003, -0.027)
C9: at (0.081, 0.328, 1.766); force (-0.034, 0.014, 0.016)
H10: at (0.482, -3.849, -1.509); force (-0.001, 0.236, -0.038)
H11: at (-0.133, -3.548, 0.116); force (0.001, 0.226, -0.052)
H12: at (-1.255, -3.779, -1.223); force (-0.002, 0.225, -0.042)
H13: at (-1.272, 1.109, -1.733); force (0.029, 0.014, -0.001)
H14: at (0.265, 0.942, -2.570); force (-0.006, 0.009, 0.022)
H15: at (1.462, 1.090, -0.388); force (0.016, 0.006, 0.009)
H16: at (-1.316, 1.716, 0.749); force (0.016, -0.009, -0.004)
H17: at (-0.045, 2.281, 2.823); force (-0.004, -0.001, 0.005)
H18: at (1.522, 2.010, 1.936); force (-0.016, -0.005, 0.003)
H19: at (-0.719, -0.105, 2.346); force (0.009, 0.003, -0.003)
H20: at (0.851, -0.367, 1.468); force (0.025, -0.016, -0.004)

C=C[C@@H]1C[C@H]1F:

Energy above the relaxed shape: 6.264 eV

C1: at (1.825, 0.186, 0.226); force (27.214, -19.080, -8.494)
C2: at (1.021, 0.857, 0.488); force (-23.620, 18.907, 6.653)
C3: at (-0.515, 0.344, 0.548); force (4.419, 1.473, 5.545)
C4: at (-0.876, -1.116, 0.068); force (-0.275, 3.346, 0.974)
C5: at (-1.048, 0.249, -0.650); force (-8.334, -3.688, -6.451)
F6: at (-2.682, 0.323, -0.709); force (2.720, 0.792, 0.484)
H7: at (3.068, 0.641, 0.006); force (-3.659, -1.232, 0.792)
H8: at (1.940, -0.987, -0.013); force (-0.937, 2.765, 0.844)
H9: at (1.108, 2.029, 0.547); force (-0.341, -2.415, 0.129)
H10: at (-1.062, 0.921, 1.305); force (-0.021, -0.853, -0.154)
H11: at (-1.709, -1.621, 0.570); force (0.391, 0.505, -0.677)
H12: at (-0.084, -1.629, -0.363); force (1.288, -1.182, -0.189)
H13: at (-0.949, 0.316, -1.728); force (1.154, 0.662, 0.544)

C=C/C=C/C=C/[SiH3]:

Energy above the relaxed shape: 0.157 eV

C1: at (2.838, 1.832, 2.163); force (-1.395, 0.096, -1.807)
C2: at (2.106, 0.770, 1.797); force (0.349, 0.310, 0.404)
C3: at (1.096, 0.759, 0.783); force (-0.829, 1.301, -1.051)
C4: at (0.348, -0.303, 0.425); force (0.091, -0.144, 0.164)
C5: at (-0.669, -0.283, -0.596); force (-0.324, -0.122, -0.254)
C6: at (-1.446, -1.343, -0.945); force (0.490, 1.697, -0.300)
Si7: at (-2.725, -1.221, -2.257); force (-0.467, -0.834, -0.087)
H8: at (2.715, 2.750, 1.611); force (0.042, 0.300, 0.109)
H9: at (3.557, 1.781, 2.904); force (1.219, -0.091, 1.314)
H10: at (2.282, -0.135, 2.326); force (-0.020, -0.810, 0.296)
H11: at (0.860, 1.729, 0.265); force (0.448, -0.913, 0.512)
H12: at (0.486, -1.242, 0.930); force (0.168, -0.346, 0.201)
H13: at (-0.791, 0.670, -1.104); force (-0.105, 0.006, -0.045)
H14: at (-1.265, -2.248, -0.437); force (0.107, -1.096, 0.585)
H15: at (-4.050, -1.620, -1.690); force (0.206, 0.214, -0.141)
H16: at (-2.448, -2.202, -3.343); force (0.005, 0.166, 0.093)
H17: at (-2.778, 0.121, -2.833); force (0.017, 0.264, 0.006)

C=CC[C@@H](C=C)S/C=C/CC(=O)O:

Energy above the relaxed shape: 5.095 eV

C1: at (1.759, 4.217, -2.211); force (11.456, -6.231, 5.732)
C2: at (1.915, 3.274, -1.117); force (-1.316, 1.834, -1.807)
C3: at (0.599, 2.841, -0.349); force (3.179, 0.652, 0.212)
C4: at (0.339, 1.378, -0.495); force (1.717, -0.059, 5.726)
C5: at (1.430, 0.581, 0.310); force (0.844, -1.220, -0.177)
C6: at (2.222, -0.438, -0.182); force (-5.882, 4.654, -5.813)
S7: at (-1.261, 1.126, 0.368); force (0.479, -1.191, -1.309)
C8: at (-1.367, -0.607, 0.002); force (-1.874, -1.558, 3.581)
C9: at (-1.962, -1.425, 0.989); force (2.718, 1.434, -6.247)
C10: at (-2.265, -2.798, 0.833); force (-0.791, -4.398, -7.833)
C11: at (-1.817, -3.798, 1.734); force (-0.028, 6.640, 8.352)
O12: at (-1.627, -3.380, 2.930); force (0.209, -2.030, -2.605)
O13: at (-1.779, -4.961, 1.361); force (1.409, -8.305, 0.364)
H14: at (2.818, 4.397, -2.654); force (-2.562, 0.333, 0.107)
H15: at (0.906, 4.480, -2.464); force (-7.397, 2.857, -2.614)
H16: at (2.933, 2.790, -0.813); force (-2.081, 1.158, -0.645)
H17: at (-0.229, 3.344, -0.688); force (-1.817, 1.428, -1.777)
H18: at (0.569, 3.238, 0.685); force (0.703, -0.896, -0.030)
H19: at (0.401, 1.072, -1.453); force (-0.446, -0.995, -3.310)
H20: at (1.576, 0.815, 1.391); force (-0.519, 0.084, -0.904)
H21: at (2.040, -0.617, -1.385); force (0.858, -0.042, 3.239)
H22: at (2.823, -0.972, 0.365); force (3.320, -2.775, 2.658)
H23: at (-0.956, -1.032, -0.902); force (-0.126, 0.190, -0.180)
H24: at (-2.222, -1.096, 1.863); force (-1.303, 2.614, 4.816)
H25: at (-3.348, -3.139, 0.478); force (1.720, 1.127, 0.980)
H26: at (-1.692, -3.294, -0.199); force (-1.375, 1.812, 1.963)
H27: at (-1.482, -5.648, 2.140); force (-1.097, 2.881, -2.479)